Bond dissociation enthalpies of CC#CC(C)=C=O, computed (gas phase, 298.15 K, ±0.4 kcal/mol)

bond: radicals formed; bond dissociation enthalpy (kcal/mol)
- C-C: CC#C[C]=C=O + [CH3]; 80.5
- C-H: [CH2]C#CC(C)=C=O + [H]; 88.0
- C-H: [CH2]C(=C=O)C#CC + [H]; 91.8
- C-C: [CH3] + [C]#CC(C)=C=O; 114.0
- C-C: [C]#CC + C[C]=C=O; 125.2